## Bond strengths, computed (isolated molecules, 298.15 K, ±0.5 kcal/mol)

### CNCC(N)=O

bond: radicals formed; bond dissociation enthalpy (kcal/mol)
- N-H: CNCC([NH])=O + [H]; 114.0
- C-N: CNC[C]=O + [NH2]; 99.7
- N-H: C[N]CC(N)=O + [H]; 93.8
- C-H: [CH2]NCC(N)=O + [H]; 93.8
- C-H: CN[CH]C(N)=O + [H]; 86.1
- C-C: [CH2]NC + N[C]=O; 81.4
- C-N: [CH3] + [NH]CC(N)=O; 81.4
- C-N: C[NH] + [CH2]C(N)=O; 81.2

### CC1CCC(=O)C(c2ccccc2)C1

- C-H: CC1CCC(=O)C(c2cc[c]cc2)C1 + [H]; 112.8
- C-H: CC1CCC(=O)C(c2c[c]ccc2)C1 + [H]; 112.5
- C-H: CC1CCC(=O)C(c2[c]cccc2)C1 + [H]; 111.7
- C-H: [CH2]C1CCC(=O)C(c2ccccc2)C1 + [H]; 102.0
- C-H: CC1[CH]CC(=O)C(c2ccccc2)C1 + [H]; 98.9
- C-H: CC1[CH]C(c2ccccc2)C(=O)CC1 + [H]; 98.8
- C-H: C[C]1CCC(=O)C(c2ccccc2)C1 + [H]; 97.0
- C-C: CC1C[CH]C(=O)CC1 + [c]1ccccc1; 92.8
- C-H: CC1C[CH]C(=O)C(c2ccccc2)C1 + [H]; 92.4
- C-C: [CH3] + O=C1CC[CH]CC1c1ccccc1; 89.5
- C-H: CC1CCC(=O)[C](c2ccccc2)C1 + [H]; 83.5